Deprotonation enthalpies (calculated, gas phase, 298.15 K, ±0.5 kcal/mol)

SCCCCS

| ion formed | atom | deprotonation enthalpy (kcal/mol) |
| --- | --- | --- |
| [S-]CCCCS | S | 345.8 |

C#CCCCC

| ion formed | atom | deprotonation enthalpy (kcal/mol) |
| --- | --- | --- |
| [C-]#CCCCC | C | 380.6 |

C#CCCCCC1CC1

| ion formed | atom | deprotonation enthalpy (kcal/mol) |
| --- | --- | --- |
| [C-]#CCCCCC1CC1 | C | 380.1 |

C#CCCCCCC#N

| ion formed | atom | deprotonation enthalpy (kcal/mol) |
| --- | --- | --- |
| [C-]#CCCCCCC#N | C | 370.8 |
| C#CCCCC[CH-]C#N | C | 371.6 |

C#CCCCCCC=C

| ion formed | atom | deprotonation enthalpy (kcal/mol) |
| --- | --- | --- |
| [C-]#CCCCCCC=C | C | 378.5 |

C#CCCCCCF

| ion formed | atom | deprotonation enthalpy (kcal/mol) |
| --- | --- | --- |
| [C-]#CCCCCCF | C | 376.8 |

C#CCCCCCN

| ion formed | atom | deprotonation enthalpy (kcal/mol) |
| --- | --- | --- |
| [C-]#CCCCCCN | C | 375.9 |
| C#CCCCCC[NH-] | N | 393.4 |

C#CCCCCF

| ion formed | atom | deprotonation enthalpy (kcal/mol) |
| --- | --- | --- |
| [C-]#CCCCCF | C | 376.6 |

C#CCCCCO

| ion formed | atom | deprotonation enthalpy (kcal/mol) |
| --- | --- | --- |
| [C-]#CCCCCO | C | 370.2 |
| C#CCCCC[O-] | O | 372.5 |

C#CCCCS(C)(=O)=O

| ion formed | atom | deprotonation enthalpy (kcal/mol) |
| --- | --- | --- |
| C#CCC[CH-]S(C)(=O)=O | C | 363.8 |
| C#CCCCS([CH2-])(=O)=O | C | 365.6 |
| [C-]#CCCCS(C)(=O)=O | C | 366.6 |